Reaction enthalpies from bond strengths, computed (isolated molecules, 298.15 K, bond dissociation enthalpies in kcal/mol, ±0.5 kcal/mol)

CC(=O)CCCBr + Br → CC(=O)C(Br)CCBr + [H][H]: ΔH 14.2 kcal/mol
  broken: C-H in CC(=O)CCCBr 93.1, Br-H in Br 87.2
  formed: C-Br in CC(=O)C(Br)CCBr 62.0, H-H in [H][H] 104.1